## Conformers (computed, isolated molecules, atoms numbered as in the SMILES, hydrogens last, ±0.1 kcal/mol)

### CNc1ncc(C(=O)O)[nH]1

conformer: shape | ΔE (kcal/mol)
1: C1-N2-C3-N4 160°; C5-C6-C7-O8 -179°; C6-C7-O9-H16 -180° | 0.00
2: C1-N2-C3-N4 14°; C5-C6-C7-O8 -179°; C6-C7-O9-H16 180° | 0.10
3: C1-N2-C3-N4 -159°; C5-C6-C7-O8 -1°; C6-C7-O9-H16 180° | 1.57
4: C1-N2-C3-N4 13°; C5-C6-C7-O8 1°; C6-C7-O9-H16 -180° | 1.61
5: C1-N2-C3-N4 -13°; C5-C6-C7-O8 178°; C6-C7-O9-H16 -1° | 4.44

### C/N=C(\C)COC

1: N2-C3-C5-O6 131°; C3-C5-O6-C7 -70° | 0.00
2: N2-C3-C5-O6 -131°; C3-C5-O6-C7 68° | 0.10
3: N2-C3-C5-O6 133°; C3-C5-O6-C7 179° | 0.41

### C=C(C)CC(=O)OCC(F)(F)F

1: C1-C2-C4-C5 113°; C2-C4-C5-O6 -4°; C4-C5-O7-C8 178°; C5-O7-C8-C9 -180°; O7-C8-C9-F10 180° | 0.00
2: C1-C2-C4-C5 116°; C2-C4-C5-O6 98°; C4-C5-O7-C8 173°; C5-O7-C8-C9 -100°; O7-C8-C9-F10 -61° | 0.04
3: C1-C2-C4-C5 109°; C2-C4-C5-O6 77°; C4-C5-O7-C8 178°; C5-O7-C8-C9 177°; O7-C8-C9-F10 61° | 0.09
4: C1-C2-C4-C5 114°; C2-C4-C5-O6 -4°; C4-C5-O7-C8 176°; C5-O7-C8-C9 -103°; O7-C8-C9-F10 -61° | 0.16
5: C1-C2-C4-C5 108°; C2-C4-C5-O6 81°; C4-C5-O7-C8 178°; C5-O7-C8-C9 105°; O7-C8-C9-F10 -60° | 0.28

### C=C[C@@H]1C[C@@H]2CCC[C@@H]2N1

1: C1-C2-C3-C4 -119° | 0.00
2: C1-C2-C3-C4 109° | 0.73
3: C1-C2-C3-C4 -121° | 1.83
4: C1-C2-C3-C4 -8° | 1.83
5: C1-C2-C3-C4 108° | 2.61